## Calculated geometry and vibrations (isolated molecules, Å, at the energy minimum)

### O=C(Cc1c[nH]nn1)[C@H]1C[C@@H]2CCCSCN[C@@H]2CS1, C13H20N4OS2

Harmonic vibrations (cm^-1): 13, 27, 39, 58, 78, 110, 124, 144, 174, 191, 217, 238, 253, 272, 278, 299, 305, 328, 337, 378, 400, 443, 483, 508, 527, 536, 587, 593, 648, 662, 683, 690, 714, 721, 732, 747, 760, 779, 817, 823, 854, 866, 902, 928, 942, 961, 976, 986, 1011, 1022, 1036, 1047, 1061, 1076, 1084, 1097, 1118, 1131, 1140, 1152, 1178, 1194, 1200, 1218, 1242, 1259, 1261, 1263, 1276, 1294, 1295, 1309, 1326, 1328, 1336, 1340, 1350, 1376, 1387, 1399, 1402, 1408, 1412, 1455, 1462, 1467, 1470, 1477, 1486, 1487, 1490, 1503, 1601, 1758, 2969, 3015, 3017, 3026, 3030, 3035, 3048, 3055, 3058, 3060, 3065, 3076, 3084, 3104, 3106, 3107, 3107, 3310, 3540, 3670
Zero-point energy: 875 kJ/mol
Entropy at 298.15 K (vibrations below 60 cm^-1 counted as 60): 583.0 J/(mol K)
Rotational constants (GHz): 0.772, 0.124, 0.118

40
O=C(Cc1c[nH]nn1)[C@H]1C[C@@H]2CCCSCN[C@@H]2CS1 C13H20N4OS2
H 2.018 -0.648 -3.645
H -2.359 -1.971 -1.161
C 0.129 2.229 3.980
H -1.469 -1.711 0.974
S 2.020 -0.370 1.067
C -0.773 3.191 3.600
H -2.629 -1.825 -3.448
C 0.238 0.786 3.631
C 0.355 -0.833 1.645
H 2.579 -2.307 -3.384
H -0.011 -2.479 0.354
C 1.749 -1.623 -3.219
C -0.811 -0.964 -4.143
H -2.388 -0.174 -2.925
H -0.738 5.224 4.233
C -0.476 -1.513 0.563
N 0.738 4.058 4.989
O -1.064 1.093 1.646
C 1.507 0.504 -0.427
C -1.449 -1.686 -1.696
N 1.463 -1.557 -1.808
N 1.032 2.801 4.828
N -0.353 4.298 4.251
C 0.708 -0.384 -1.377
C -1.881 -1.135 -3.054
H -0.362 0.177 4.318
S 0.418 -2.290 -4.263
H -1.302 -0.937 -5.116
H -0.268 -0.024 -4.052
H -1.203 0.148 -0.594
H 2.292 -1.693 -1.247
H 2.430 0.841 -0.898
H 0.548 -1.535 2.459
H 0.921 1.381 -0.149
H 0.510 0.238 -2.254
C -0.645 -0.774 -0.771
H -1.621 3.172 2.944
H -0.878 -2.604 -1.856
C -0.245 0.425 2.241
H 1.271 0.470 3.763

### O=C(Cc1cc(/C=C/c2cnoc2)cnc1NO)[C@H]1CCCCO1, C17H19N3O4

Harmonic vibrations (cm^-1): 10, 17, 23, 34, 48, 68, 77, 94, 118, 135, 144, 175, 202, 220, 230, 250, 262, 308, 318, 345, 366, 403, 435, 440, 448, 454, 457, 485, 509, 525, 547, 577, 598, 607, 626, 660, 701, 720, 751, 790, 798, 823, 826, 845, 859, 863, 893, 893, 897, 916, 922, 926, 934, 950, 958, 965, 981, 1005, 1024, 1029, 1064, 1070, 1088, 1126, 1133, 1149, 1150, 1171, 1202, 1219, 1231, 1238, 1249, 1254, 1290, 1290, 1296, 1302, 1311, 1333, 1336, 1349, 1369, 1372, 1376, 1391, 1400, 1415, 1417, 1428, 1451, 1481, 1487, 1488, 1488, 1498, 1507, 1511, 1574, 1616, 1632, 1657, 1706, 1767, 2948, 2996, 3026, 3044, 3049, 3080, 3091, 3097, 3112, 3120, 3140, 3148, 3164, 3168, 3175, 3249, 3269, 3494, 3559
Zero-point energy: 911 kJ/mol
Entropy at 298.15 K (vibrations below 60 cm^-1 counted as 60): 640.6 J/(mol K)
Rotational constants (GHz): 0.398, 0.102, 0.089

43
O=C(Cc1cc(/C=C/c2cnoc2)cnc1NO)[C@H]1CCCCO1 C17H19N3O4
C -0.899 1.034 -0.690
H 3.160 -1.162 -4.470
H -2.502 -0.848 2.571
C 3.469 -1.140 -3.424
C 1.486 -2.435 -2.629
C -0.531 -1.096 -1.895
C -1.643 1.020 3.018
C 0.988 -1.142 -2.007
H 3.427 -2.433 -1.707
H 0.879 1.881 -2.427
C -1.419 0.650 0.526
O 1.455 3.632 -1.719
H 1.129 -3.275 -2.036
H 3.374 -3.295 -3.235
O 1.429 -0.011 -2.743
H 1.393 3.818 -0.763
H -1.435 1.742 3.801
H -0.913 0.805 -2.831
H 4.556 -1.051 -3.401
N 0.213 2.882 0.389
C -1.218 0.254 -1.944
C -2.782 0.371 5.854
C -3.394 -1.564 5.084
H 1.050 -2.527 -3.626
H 1.373 -1.063 -0.977
N 0.465 2.638 -1.893
C -2.796 -0.417 4.662
C 3.008 -2.409 -2.717
H -0.073 3.097 2.414
H -3.648 -2.482 4.585
N -3.316 -0.249 6.869
H -2.407 1.370 6.002
C -2.308 -0.103 3.333
H 3.214 0.171 -1.727
C 2.856 0.076 -2.759
H -2.064 -0.219 0.560
C -0.321 2.489 1.552
H -2.287 0.060 -1.999
O -3.711 -1.493 6.385
C -0.063 2.174 -0.699
H 3.093 0.995 -3.291
O -1.152 -2.115 -1.691
C -1.135 1.375 1.697

### O=C(Cc1cc(/C=N/O)cs1)[C@H]1CC[C@@H]2C[C@@H]2OC1, C14H17NO3S

Harmonic vibrations (cm^-1): 18, 21, 34, 62, 82, 98, 107, 144, 170, 197, 220, 226, 286, 291, 329, 344, 354, 361, 382, 400, 404, 432, 460, 495, 522, 542, 620, 625, 640, 663, 718, 754, 763, 765, 797, 838, 842, 868, 880, 888, 908, 927, 958, 963, 982, 993, 1002, 1016, 1050, 1062, 1089, 1108, 1118, 1133, 1137, 1155, 1170, 1176, 1188, 1196, 1240, 1245, 1264, 1275, 1283, 1305, 1322, 1334, 1352, 1359, 1376, 1399, 1417, 1425, 1434, 1436, 1464, 1486, 1488, 1497, 1505, 1520, 1596, 1676, 1757, 3020, 3033, 3041, 3043, 3052, 3075, 3086, 3109, 3112, 3121, 3129, 3147, 3156, 3218, 3242, 3243, 3844
Zero-point energy: 766 kJ/mol
Entropy at 298.15 K (vibrations below 60 cm^-1 counted as 60): 571.0 J/(mol K)
Rotational constants (GHz): 0.442, 0.207, 0.162

36
O=C(Cc1cc(/C=N/O)cs1)[C@H]1CC[C@@H]2C[C@@H]2OC1 C14H17NO3S
C -0.748 -2.177 -1.596
H -3.016 3.507 0.021
C 1.943 -2.632 1.022
C 0.134 -2.524 -0.440
H 2.044 -1.669 -0.969
H -0.828 -0.282 0.414
H 1.043 2.486 -1.002
C 0.138 2.130 -0.508
C -0.836 3.276 -0.385
C -2.101 3.055 0.389
C -1.391 0.079 -0.452
H -3.203 1.228 -0.759
C 3.302 -2.434 1.497
H 0.437 1.786 0.484
C -1.810 -1.126 -1.269
H 3.579 -2.782 2.489
O 5.396 -1.775 1.408
H -1.277 -3.046 -1.985
H -3.266 0.098 0.590
H -1.238 5.003 0.993
O -2.939 -1.258 -1.690
H -0.956 1.303 -2.181
S -0.507 -3.362 0.927
C -2.626 0.806 0.067
C -0.434 0.945 -1.288
H 0.392 0.318 -1.629
H -0.921 3.907 -1.260
C 0.983 -3.273 1.760
C -1.049 3.942 0.957
H 1.089 -3.706 2.741
H -0.487 3.537 1.786
N 4.164 -1.857 0.750
H 5.953 -1.342 0.758
O -2.284 1.819 1.005
C 1.443 -2.200 -0.246
H -0.123 -1.784 -2.401

### O=C(Cc1cc(/C=N\O)cs1)[C@H]1CC[C@H]2C[C@H]2OC1, C14H17NO3S

Harmonic vibrations (cm^-1): 20, 34, 47, 57, 74, 84, 136, 158, 168, 204, 237, 259, 266, 275, 317, 336, 348, 363, 412, 444, 478, 494, 502, 520, 541, 551, 620, 662, 674, 680, 718, 745, 761, 791, 813, 822, 841, 881, 886, 889, 915, 919, 925, 938, 958, 983, 990, 1014, 1045, 1060, 1064, 1099, 1126, 1135, 1138, 1150, 1162, 1192, 1197, 1216, 1245, 1255, 1272, 1286, 1297, 1325, 1337, 1344, 1352, 1367, 1374, 1390, 1399, 1412, 1424, 1434, 1472, 1480, 1488, 1498, 1505, 1513, 1575, 1694, 1753, 3019, 3033, 3050, 3055, 3065, 3068, 3082, 3109, 3126, 3130, 3147, 3151, 3171, 3238, 3241, 3265, 3842
Zero-point energy: 769 kJ/mol
Entropy at 298.15 K (vibrations below 60 cm^-1 counted as 60): 563.0 J/(mol K)
Rotational constants (GHz): 0.427, 0.330, 0.223

36
O=C(Cc1cc(/C=N\O)cs1)[C@H]1CC[C@H]2C[C@H]2OC1 C14H17NO3S
S 0.072 -1.213 -3.176
H 3.101 0.480 1.110
H 2.447 2.365 -0.568
C 2.297 0.463 -1.426
H 2.787 -1.558 -1.809
H 0.280 2.304 -1.544
C -1.554 -2.123 -1.410
C -1.473 -1.785 -2.742
H -1.403 0.133 0.964
H -1.137 3.128 0.141
H -0.141 -2.079 0.308
O -2.112 -2.783 1.237
H -3.626 -2.741 -1.582
H -2.008 0.518 2.640
C 0.662 -1.416 -1.568
C -0.213 2.680 0.513
O 1.142 0.130 1.536
H -0.202 0.875 -0.661
C -2.815 -2.620 -0.874
N -3.156 -2.944 0.318
C 1.860 1.465 -0.372
C 0.182 0.768 2.330
C 2.148 1.009 1.058
O 2.791 0.839 -2.468
C -1.243 0.662 1.893
H -2.522 -3.069 2.056
H 0.472 3.511 0.707
H -2.257 -1.854 -3.479
C 2.061 -1.027 -1.195
C -0.531 1.992 1.827
H -0.804 2.687 2.611
H 0.403 0.720 3.390
C -0.307 -1.904 -0.741
H 2.205 -1.292 -0.149
H 2.220 1.881 1.710
C 0.373 1.797 -0.583

### O=C(Cc1cc2c(C(=O)O)onc2cn1)c1nc2cnncc2[nH]1, C14H8N6O4

Harmonic vibrations (cm^-1): 11, 22, 36, 64, 66, 94, 97, 120, 120, 161, 233, 239, 265, 270, 296, 338, 365, 375, 424, 429, 443, 476, 529, 543, 564, 585, 592, 601, 619, 628, 641, 644, 651, 712, 719, 757, 782, 794, 800, 809, 847, 852, 899, 904, 926, 934, 942, 950, 962, 972, 980, 993, 1042, 1074, 1169, 1187, 1196, 1214, 1230, 1244, 1270, 1290, 1296, 1330, 1335, 1337, 1362, 1414, 1425, 1444, 1470, 1482, 1488, 1502, 1542, 1550, 1606, 1610, 1642, 1689, 1752, 1794, 3059, 3109, 3184, 3193, 3202, 3220, 3646, 3771
Zero-point energy: 577 kJ/mol
Entropy at 298.15 K (vibrations below 60 cm^-1 counted as 60): 587.3 J/(mol K)
Rotational constants (GHz): 0.820, 0.080, 0.077

32
O=C(Cc1cc2c(C(=O)O)onc2cn1)c1nc2cnncc2[nH]1 C14H8N6O4
H -2.130 -0.720 -3.716
C 1.025 -0.244 0.008
H 4.933 3.352 0.969
C -2.227 -0.512 -2.658
C 4.156 1.339 0.686
H -7.161 -1.238 1.812
C -3.537 -0.490 -0.580
H 6.276 -1.324 0.876
H 0.356 1.637 -0.707
O -6.779 -1.314 0.928
N 2.803 1.454 0.446
C 5.148 2.293 0.933
H 3.278 -1.700 0.309
C -1.303 0.281 -0.674
H -0.192 1.233 0.906
C 2.408 0.213 0.287
N 6.777 0.644 1.107
N 6.408 1.944 1.134
C -4.814 -0.881 -0.267
H -2.446 0.301 1.138
N -4.562 -1.314 -2.443
C -3.444 -0.791 -1.962
O 0.813 -1.432 -0.101
C 4.550 0.003 0.663
C -5.533 -0.836 1.010
C 5.893 -0.313 0.881
O -5.026 -0.405 2.014
C -2.416 0.068 0.085
N -1.212 0.001 -2.031
C -0.037 0.825 -0.095
N 3.411 -0.707 0.407
O -5.416 -1.367 -1.367